Conformers, computed (gas phase, atoms numbered as in the SMILES, hydrogens last, ±0.4 kJ/mol)

COC[C@@H](OC(C)=O)[S@@](C)=O

| conformer | shape | energy above the lowest (kJ/mol) |
| --- | --- | --- |
| 1 | C1-O2-C3-C4 170°; O2-C3-C4-O5 178°; C3-C4-O5-C6 -137°; C4-O5-C6-C7 178°; C3-C4-S9-C10 -164° | 0.0 |
| 2 | C1-O2-C3-C4 -176°; O2-C3-C4-O5 69°; C3-C4-O5-C6 -134°; C4-O5-C6-C7 175°; C3-C4-S9-C10 -168° | 0.1 |
| 3 | C1-O2-C3-C4 179°; O2-C3-C4-O5 -46°; C3-C4-O5-C6 -81°; C4-O5-C6-C7 180°; C3-C4-S9-C10 -69° | 3.6 |
| 4 | C1-O2-C3-C4 173°; O2-C3-C4-O5 179°; C3-C4-O5-C6 -98°; C4-O5-C6-C7 -179°; C3-C4-S9-C10 -167° | 3.9 |
| 5 | C1-O2-C3-C4 179°; O2-C3-C4-O5 77°; C3-C4-O5-C6 -142°; C4-O5-C6-C7 178°; C3-C4-S9-C10 -57° | 4.9 |

NC/C=N/OC(=O)CC(=O)O

| conformer | shape | energy above the lowest (kJ/mol) |
| --- | --- | --- |
| 1 | H12-N1-C2-C3 -55°; N1-C2-C3-N4 0°; C3-N4-O5-C6 -175°; N4-O5-C6-O7 -180°; O5-C6-C8-C9 64° | 0.0 |
| 2 | H12-N1-C2-C3 -166°; N1-C2-C3-N4 -123°; C3-N4-O5-C6 -175°; N4-O5-C6-O7 2°; O5-C6-C8-C9 -178°; hydrogen bond O11-H···O7 1.75 Å | 0.5 |
| 3 | H12-N1-C2-C3 168°; N1-C2-C3-N4 123°; C3-N4-O5-C6 -176°; N4-O5-C6-O7 -180°; O5-C6-C8-C9 66° | 1.7 |
| 4 | H12-N1-C2-C3 -59°; N1-C2-C3-N4 0°; C3-N4-O5-C6 180°; N4-O5-C6-O7 180°; O5-C6-C8-C9 -180°; hydrogen bond O11-H···O7 1.73 Å | 1.7 |
| 5 | H12-N1-C2-C3 57°; N1-C2-C3-N4 -1°; C3-N4-O5-C6 173°; N4-O5-C6-O7 -1°; O5-C6-C8-C9 42° | 3.9 |

C/N=C/C=C\CF

| conformer | shape | energy above the lowest (kJ/mol) |
| --- | --- | --- |
| 1 | N2-C3-C4-C5 2°; C4-C5-C6-F7 178° | 0.0 |
| 2 | N2-C3-C4-C5 178°; C4-C5-C6-F7 134° | 1.5 |